Bond dissociation enthalpy by substituent, computed (gas phase, 298.15 K, from a machine-learned potential, ±0.02 eV)

| substituent | molecule | product | bond dissociation enthalpy (eV) |
| --- | --- | --- | --- |
| methyl | Cc1cnccc1C1CC1 | Cc1cn[c]cc1C1CC1 + [H] | 4.655 |
| methylsulfonyl | CS(=O)(=O)c1cnccc1C1CC1 | CS(=O)(=O)c1cn[c]cc1C1CC1 + [H] | 4.674 |
| acetoxy | CC(=O)Oc1cnccc1C1CC1 | CC(=O)Oc1cn[c]cc1C1CC1 + [H] | 4.681 |
| tert-butyl | CC(C)(C)c1cnccc1C1CC1 | CC(C)(C)c1cn[c]cc1C1CC1 + [H] | 4.662 |
| methoxy | COc1cnccc1C1CC1 | COc1cn[c]cc1C1CC1 + [H] | 4.682 |
| ethynyl | C#Cc1cnccc1C1CC1 | C#Cc1cn[c]cc1C1CC1 + [H] | 4.674 |
| methoxycarbonyl | COC(=O)c1cnccc1C1CC1 | COC(=O)c1cn[c]cc1C1CC1 + [H] | 4.660 |
| nitro | O=[N+]([O-])c1cnccc1C1CC1 | O=[N+]([O-])c1cn[c]cc1C1CC1 + [H] | 4.695 |

| substituent | molecule | product | bond dissociation enthalpy (eV) |
| --- | --- | --- | --- |
| dimethylamino | CN(C)c1ccc2cc[nH]c2c1 | CN(C)c1ccc2[c]c[nH]c2c1 + [H] | 5.189 |
| isopropyl | CC(C)c1ccc2cc[nH]c2c1 | CC(C)c1ccc2[c]c[nH]c2c1 + [H] | 5.193 |
| bromo | Brc1ccc2cc[nH]c2c1 | Brc1ccc2[c]c[nH]c2c1 + [H] | 5.207 |
| hydroxy | Oc1ccc2cc[nH]c2c1 | Oc1ccc2[c]c[nH]c2c1 + [H] | 5.196 |
| carboxy | O=C(O)c1ccc2cc[nH]c2c1 | O=C(O)c1ccc2[c]c[nH]c2c1 + [H] | 5.208 |
| phenyl | c1ccc(-c2ccc3cc[nH]c3c2)cc1 | [c]1c[nH]c2cc(-c3ccccc3)ccc12 + [H] | 5.198 |
| formyl | O=Cc1ccc2cc[nH]c2c1 | O=Cc1ccc2[c]c[nH]c2c1 + [H] | 5.211 |
| methylsulfonyl | CS(=O)(=O)c1ccc2cc[nH]c2c1 | CS(=O)(=O)c1ccc2[c]c[nH]c2c1 + [H] | 5.215 |

| substituent | molecule | product | bond dissociation enthalpy (eV) |
| --- | --- | --- | --- |
| cyano | CCCC#CCC#N | CC[CH]C#CCC#N + [H] | 3.888 |
| H | CC#CCCC | CC#C[CH]CC + [H] | 3.857 |
| trifluoromethyl | CCCC#CCC(F)(F)F | CC[CH]C#CCC(F)(F)F + [H] | 3.886 |
| methoxy | CCCC#CCOC | CC[CH]C#CCOC + [H] | 3.848 |
| methoxycarbonyl | CCCC#CCC(=O)OC | CC[CH]C#CCC(=O)OC + [H] | 3.864 |
| acetyl | CCCC#CCC(C)=O | CC[CH]C#CCC(C)=O + [H] | 3.864 |
| ethynyl | C#CCC#CCCC | C#CCC#C[CH]CC + [H] | 3.881 |
| acetoxy | CCCC#CCOC(C)=O | CC[CH]C#CCOC(C)=O + [H] | 3.866 |